Computed enthalpies of isomers of C7H7N5O3S2 (isolated molecules, 298.15 K, ±0.03 eV)

isomer: ΔH relative to the lowest isomer listed (eV)
- O=S(=O)(c1cccnc1NO)c1nn[nH]c1S: 0.827
- C=Cn1nnc(S(=O)(=O)Nc2cncs2)c1O: 0.000